Computed conformers (gas phase, atoms numbered as in the SMILES, hydrogens last, machine-learned potential, ±0.4 kJ/mol)

C[C@@H](Cc1ccccc1)c1ccccc1

conformer,shape,energy above the lowest (kJ/mol)
1,C1-C2-C3-C4 -174°; C2-C3-C4-C5 82°; C1-C2-C10-C11 -51°,0.00
2,C1-C2-C3-C4 -172°; C2-C3-C4-C5 85°; C1-C2-C10-C11 132°,0.01
3,C1-C2-C3-C4 65°; C2-C3-C4-C5 84°; C1-C2-C10-C11 157°,2.40
4,C1-C2-C3-C4 62°; C2-C3-C4-C5 87°; C1-C2-C10-C11 148°,2.59
5,C1-C2-C3-C4 -65°; C2-C3-C4-C5 -76°; C1-C2-C10-C11 -60°,2.71

CC(=O)c1cccc(NC(=O)CC(C)C)c1

conformer,shape,energy above the lowest (kJ/mol)
1,C1-C2-C4-C5 1°; C7-C8-N9-C10 1°; C8-N9-C10-O11 0°; N9-C10-C12-C13 128°; C10-C12-C13-C14 174°,0.00
2,C1-C2-C4-C5 0°; C7-C8-N9-C10 -1°; C8-N9-C10-O11 -2°; N9-C10-C12-C13 132°; C10-C12-C13-C14 -65°,0.01
3,C1-C2-C4-C5 179°; C7-C8-N9-C10 178°; C8-N9-C10-O11 1°; N9-C10-C12-C13 -128°; C10-C12-C13-C14 63°,0.90
4,C1-C2-C4-C5 -1°; C7-C8-N9-C10 -3°; C8-N9-C10-O11 1°; N9-C10-C12-C13 78°; C10-C12-C13-C14 59°,3.08
5,C1-C2-C4-C5 -179°; C7-C8-N9-C10 177°; C8-N9-C10-O11 2°; N9-C10-C12-C13 76°; C10-C12-C13-C14 58°,4.07

N[C@@](/C=N/O)(Oc1cncnc1)c1ccnnc1

conformer,shape,energy above the lowest (kJ/mol)
1,H19-N1-C2-C3 -171°; N1-C2-C3-N4 -3°; C3-N4-O5-H22 179°; N1-C2-O6-C7 -51°; C2-O6-C7-C8 159°,0.00
2,H19-N1-C2-C3 -168°; N1-C2-C3-N4 0°; C3-N4-O5-H22 179°; N1-C2-O6-C7 56°; C2-O6-C7-C8 17°,0.13
3,H19-N1-C2-C3 25°; N1-C2-C3-N4 -20°; C3-N4-O5-H22 -177°; N1-C2-O6-C7 -62°; C2-O6-C7-C8 -173°,1.03
4,H19-N1-C2-C3 53°; N1-C2-C3-N4 -13°; C3-N4-O5-H22 -179°; N1-C2-O6-C7 66°; C2-O6-C7-C8 170°,5.68
5,H19-N1-C2-C3 179°; N1-C2-C3-N4 127°; C3-N4-O5-H22 -180°; N1-C2-O6-C7 55°; C2-O6-C7-C8 20°,7.09

N[C@@](/C=N\O)(Oc1cncnc1)c1ccnnc1

conformer,shape,energy above the lowest (kJ/mol)
1,H19-N1-C2-C3 56°; N1-C2-C3-N4 -62°; C3-N4-O5-H22 -178°; N1-C2-O6-C7 75°; C2-O6-C7-C8 144°; hydrogen bond N1-H···O5 2.25 Å,0.00
2,H19-N1-C2-C3 -62°; N1-C2-C3-N4 64°; C3-N4-O5-H22 179°; N1-C2-O6-C7 -158°; C2-O6-C7-C8 -26°; hydrogen bond N1-H···O5 2.26 Å,1.25
3,H19-N1-C2-C3 -63°; N1-C2-C3-N4 171°; C3-N4-O5-H22 180°; N1-C2-O6-C7 -74°; C2-O6-C7-C8 -173°,3.11
4,H19-N1-C2-C3 -63°; N1-C2-C3-N4 63°; C3-N4-O5-H22 179°; N1-C2-O6-C7 -158°; C2-O6-C7-C8 154°; hydrogen bond N1-H···O5 2.25 Å,3.13
5,H19-N1-C2-C3 168°; N1-C2-C3-N4 -52°; C3-N4-O5-H22 -179°; N1-C2-O6-C7 -60°; C2-O6-C7-C8 -179°; hydrogen bond N1-H···O5 2.09 Å,3.93